Conformers (computed, isolated molecules, atoms numbered as in the SMILES, hydrogens last, ±0.004 eV):

**NC[C@]12CCN[C@H]1O[C@@H]1CCCC[C@H]1[C@@H]2NN**

conformer	shape	energy above the lowest (eV)
1	H18-N1-C2-C3 -171°; N1-C2-C3-C4 -178°; C14-C15-N16-N17 167°; C15-N16-N17-H40 -153°; C2 on C3 axial; C4 on C3 equatorial; N6 on C7 axial; C10 on C9 equatorial; C13 on C14 equatorial; N16 on C15 equatorial; O8 on C9 equatorial; C15 on C14 equatorial	0.000
2	H18-N1-C2-C3 -50°; N1-C2-C3-C4 175°; C14-C15-N16-N17 -55°; C15-N16-N17-H40 97°; C2 on C3 axial; C4 on C3 axial; N6 on C7 axial; C10 on C9 equatorial; C13 on C14 equatorial; N16 on C15 equatorial; O8 on C9 equatorial; C15 on C14 equatorial; hydrogen bond N17-H···N1 2.07 Å	0.045
3	H18-N1-C2-C3 -58°; N1-C2-C3-C4 57°; C14-C15-N16-N17 93°; C15-N16-N17-H40 154°; C2 on C3 axial; C4 on C3 equatorial; N6 on C7 axial; C10 on C9 equatorial; C13 on C14 equatorial; N16 on C15 equatorial; O8 on C9 equatorial; C15 on C14 equatorial	0.076
4	H18-N1-C2-C3 149°; N1-C2-C3-C4 50°; C14-C15-N16-N17 152°; C15-N16-N17-H40 90°; C2 on C3 axial; C4 on C3 equatorial; N6 on C7 axial; C10 on C9 equatorial; C13 on C14 equatorial; N16 on C15 equatorial; O8 on C9 equatorial; C15 on C14 equatorial	0.093
5	H18-N1-C2-C3 -47°; N1-C2-C3-C4 180°; C14-C15-N16-N17 88°; C15-N16-N17-H40 -158°; C2 on C3 axial; C4 on C3 equatorial; N6 on C7 axial; C10 on C9 equatorial; C13 on C14 equatorial; N16 on C15 equatorial; O8 on C9 equatorial; C15 on C14 equatorial	0.124

**NC[C@]12CNCO[C@H]1C[C@@H](C(=O)Nc1cccc3c1CCCS3)S2**

conformer	shape	energy above the lowest (eV)
1	H25-N1-C2-C3 154°; N1-C2-C3-C4 61°; C9-C10-C11-O12 -65°; C10-C11-N13-C14 -174°; C11-N13-C14-C15 4°; C2 on C3 equatorial; S24 on C3 axial; C9 on C8 equatorial	0.000
2	H25-N1-C2-C3 -89°; N1-C2-C3-C4 61°; C9-C10-C11-O12 -62°; C10-C11-N13-C14 -177°; C11-N13-C14-C15 -4°; C2 on C3 equatorial; S24 on C3 axial; C9 on C8 equatorial	0.003
3	H25-N1-C2-C3 -71°; N1-C2-C3-C4 176°; C9-C10-C11-O12 -79°; C10-C11-N13-C14 -177°; C11-N13-C14-C15 -9°; C2 on C3 axial; S24 on C3 equatorial; C9 on C8 axial	0.023
4	H25-N1-C2-C3 170°; N1-C2-C3-C4 -61°; C9-C10-C11-O12 -59°; C10-C11-N13-C14 -169°; C11-N13-C14-C15 114°; C2 on C3 equatorial; S24 on C3 axial; C9 on C8 equatorial	0.036
5	H25-N1-C2-C3 -77°; N1-C2-C3-C4 58°; C9-C10-C11-O12 -80°; C10-C11-N13-C14 -176°; C11-N13-C14-C15 -9°; C2 on C3 axial; S24 on C3 equatorial; C9 on C8 axial	0.147

**NC[C@]12CNCO[C@@H]1C[C@H](C(=O)Nc1cccc3c1CCCS3)S2**

conformer	shape	energy above the lowest (eV)
1	H25-N1-C2-C3 69°; N1-C2-C3-C4 -63°; C9-C10-C11-O12 77°; C10-C11-N13-C14 171°; C11-N13-C14-C15 4°; C2 on C3 axial; S24 on C3 equatorial; C9 on C8 equatorial	0.000
2	H25-N1-C2-C3 66°; N1-C2-C3-C4 56°; C9-C10-C11-O12 -18°; C10-C11-N13-C14 173°; C11-N13-C14-C15 33°; C2 on C3 axial; S24 on C3 equatorial; C9 on C8 equatorial; hydrogen bond N5-H···N1 2.19 Å	0.048
3	H25-N1-C2-C3 67°; N1-C2-C3-C4 -156°; C9-C10-C11-O12 130°; C10-C11-N13-C14 -178°; C11-N13-C14-C15 34°; C2 on C3 axial; S24 on C3 equatorial; C9 on C8 equatorial; hydrogen bond N13-H···N1 2.04 Å	0.049
4	H25-N1-C2-C3 66°; N1-C2-C3-C4 56°; C9-C10-C11-O12 4°; C10-C11-N13-C14 172°; C11-N13-C14-C15 -116°; C2 on C3 axial; S24 on C3 equatorial; C9 on C8 equatorial; hydrogen bond N5-H···N1 2.20 Å	0.058
5	H25-N1-C2-C3 60°; N1-C2-C3-C4 -65°; C9-C10-C11-O12 -17°; C10-C11-N13-C14 170°; C11-N13-C14-C15 25°; C2 on C3 axial; S24 on C3 equatorial; C9 on C8 equatorial	0.112

**NC[C@]12CNCO[C@@H]1C[C@@H](C(=O)Nc1cccc3c1CCCS3)S2**

conformer	shape	energy above the lowest (eV)
1	H25-N1-C2-C3 71°; N1-C2-C3-C4 -167°; C9-C10-C11-O12 -78°; C10-C11-N13-C14 -175°; C11-N13-C14-C15 -15°; C2 on C3 axial; S24 on C3 equatorial; C9 on C8 equatorial	0.000
2	H25-N1-C2-C3 71°; N1-C2-C3-C4 -165°; C9-C10-C11-O12 -77°; C10-C11-N13-C14 -178°; C11-N13-C14-C15 -12°; C2 on C3 axial; S24 on C3 equatorial; C9 on C8 equatorial	0.000
3	H25-N1-C2-C3 -55°; N1-C2-C3-C4 -65°; C9-C10-C11-O12 11°; C10-C11-N13-C14 -173°; C11-N13-C14-C15 -35°; C2 on C3 axial; S24 on C3 equatorial; C9 on C8 equatorial	0.047
4	H25-N1-C2-C3 65°; N1-C2-C3-C4 55°; C9-C10-C11-O12 15°; C10-C11-N13-C14 -180°; C11-N13-C14-C15 -111°; C2 on C3 axial; S24 on C3 equatorial; C9 on C8 equatorial; hydrogen bond N5-H···N1 2.21 Å	0.059
5	H25-N1-C2-C3 -54°; N1-C2-C3-C4 -64°; C9-C10-C11-O12 19°; C10-C11-N13-C14 -176°; C11-N13-C14-C15 1°; C2 on C3 axial; S24 on C3 equatorial; C9 on C8 equatorial	0.061